Calculated geometry (isolated molecules, Å, at the energy minimum)

44
C15H27NS
H 0.556 2.020 2.192
C -0.112 -3.597 0.626
H 2.375 -0.010 -2.394
H -3.721 -0.189 -0.902
C -0.298 -2.854 -0.692
H -1.583 2.001 1.853
C -0.733 -1.384 -0.559
C 1.602 -0.448 -0.464
H -1.050 -3.629 1.184
H -1.573 0.282 2.135
C 1.691 0.475 -1.695
H 0.041 3.760 0.536
C 2.218 1.909 -1.491
C 0.954 -2.943 1.487
H 1.922 -2.949 0.983
C -2.202 -1.311 -0.132
C 0.939 3.151 0.400
H -0.720 -0.959 -1.568
H -2.733 -2.104 -0.661
C -0.289 0.925 0.520
H 1.760 1.334 1.156
H 1.762 3.713 0.849
H 0.177 -4.630 0.417
C 1.203 2.991 -1.100
H 1.557 3.952 -1.480
H 3.045 1.893 -0.774
H -3.083 1.919 0.084
C 0.793 1.829 1.144
H 0.268 2.795 -1.631
N -2.802 -0.037 -0.517
H 0.728 0.519 -2.213
C -1.582 1.034 1.345
S 0.502 -1.254 1.938
H 0.631 -2.921 -1.262
H -0.519 1.303 -0.478
H 2.658 2.212 -2.443
H 1.073 -3.463 2.437
H 2.390 -0.181 0.240
H -2.309 -1.519 0.939
H -1.052 -3.367 -1.293
C -2.879 0.952 0.549
H -3.698 0.751 1.253
C 0.242 -0.514 0.275
H 1.849 -1.457 -0.789

Structure: C1CCC[C@]23SCCC[C@H]2CNCC[C@H]3CC1

44
C15H27NS
H -3.343 0.585 0.458
N 2.520 1.061 -1.861
C 0.134 0.277 0.501
H -3.833 -0.665 -1.292
H 1.542 -0.457 -2.862
H 0.526 1.589 -1.777
H 0.311 0.992 4.172
C 1.227 1.354 0.290
C 1.055 2.592 1.176
C -2.612 -2.365 -0.964
H 1.846 -2.242 -1.219
C -1.183 -2.901 -0.994
H -0.176 -0.665 -1.360
C -2.788 -0.845 -1.036
H 1.836 3.306 0.904
C 2.286 -0.359 -2.064
C -1.264 0.874 0.254
C -0.280 -2.260 0.057
H 1.641 2.823 -1.239
H -1.225 -3.981 -0.838
H 2.179 1.892 2.862
H -0.857 1.647 3.036
H 2.487 -1.135 -0.029
H 1.057 3.195 3.245
H -3.095 -2.717 -0.047
H 3.213 -0.786 -2.450
C 1.177 2.279 2.662
S 0.276 -0.315 2.239
H -3.165 -2.816 -1.791
H -2.423 -0.732 1.114
C 0.353 -0.939 -0.443
C -2.483 -0.057 0.259
H 0.104 3.090 0.968
H -2.212 -0.440 -1.871
H -0.857 -2.114 0.967
H -1.239 1.398 -0.708
H 2.167 0.894 0.610
H 3.370 1.190 -1.326
C 1.803 -1.203 -0.879
H 0.526 -2.944 0.327
C 0.157 1.255 3.126
H -1.444 1.646 1.002
C 1.432 1.753 -1.189
H -0.749 -2.752 -1.988

Structure: C1CCC[C@]23SCCC[C@@H]2CNCC[C@H]3CC1

20
C6H7O6P
C -3.224 -1.698 0.984
H 0.862 -1.656 0.444
O 1.895 0.549 -0.621
O 3.670 1.940 -1.604
C -1.818 -1.833 1.221
C -3.343 -1.054 -0.201
C -1.199 -1.261 0.160
O 3.425 1.877 0.944
H 0.934 2.940 -0.138
H 4.593 1.841 -1.353
O 0.059 1.262 0.474
O -2.117 -0.781 -0.723
H -4.184 -0.734 -0.787
C 0.221 -1.055 -0.202
H -4.031 -2.034 1.610
C 0.671 0.375 -0.060
O 1.749 3.067 -0.650
H -1.335 -2.288 2.067
H 0.424 -1.368 -1.226
P 2.748 1.910 -0.337

Structure: O=C(Cc1ccco1)OP(=O)(O)O

25
C10H8F4O3
C 2.407 1.435 -0.894
H -1.682 0.589 -2.934
H 1.023 0.865 -2.426
F -1.678 -1.385 3.119
C -1.097 -1.980 2.096
F -1.430 -3.273 2.105
C -1.228 -0.922 -1.358
O -1.496 -1.360 0.973
H -0.621 1.252 1.504
O -1.331 -1.328 -2.493
C 2.540 1.717 0.455
C 0.227 1.299 0.835
H 1.623 1.899 2.375
C 0.060 1.001 -0.514
F 0.226 -1.921 2.265
H -2.050 0.740 -0.298
H 3.267 1.503 -1.543
C -1.287 0.572 -1.062
C 1.474 1.660 1.333
O -1.619 1.256 -2.237
F 3.748 2.064 0.925
C -0.952 -1.894 -0.235
H -1.409 -2.852 -0.474
C 1.156 1.074 -1.373
H 0.130 -2.011 -0.144

Structure: O=C(COC(F)(F)F)[C@H](O)c1ccc(F)cc1

14
C4H6NO2P
N -0.053 -0.765 -1.819
O -0.039 -0.352 -2.968
O 0.777 -1.516 -1.327
H 1.564 0.371 0.057
H -2.016 -0.132 -1.549
P -0.716 1.331 -0.104
H -1.300 -1.031 -0.168
C 0.268 -0.760 2.770
C -1.137 -0.273 -0.929
C 0.572 -0.026 1.864
H 0.028 -1.406 3.577
H -0.137 1.929 -1.245
C 0.868 0.853 0.742
H 1.322 1.779 1.097

Structure: C#CC[P@H]C[N+](=O)[O-]